## Computed electron affinities of radicals (gas phase, 298.15 K, machine-learned potential, ±0.5 kcal/mol)

radical                            anion                               electron affinity (kcal/mol)
COC1=C[C]1C(N)=O                   COC1=C[C-]1C(N)=O                   19.3
COC(=O)[C]1C=C1CC(C)=O             COC(=O)[C-]1C=C1CC(C)=O             24.3
COC(=O)[C]1C=C1C(N)=O              COC(=O)[C-]1C=C1C(N)=O              31.3
COC(=O)[C]1C=C1c1ccc(C(F)(F)F)cc1  COC(=O)[C-]1C=C1c1ccc(C(F)(F)F)cc1  32.5
COC(=O)[C]1C=C1C(F)(F)F            COC(=O)[C-]1C=C1C(F)(F)F            36.0
[CH2]C(=O)CC1=CC1C(=O)OC           [CH2-]C(=O)CC1=CC1C(=O)OC           50.2
COC(=O)C1C=C1[CH]C(C)=O            COC(=O)C1C=C1[CH-]C(C)=O            54.3
COC1=CC1C([NH])=O                  COC1=CC1C([NH-])=O                  62.2
COC(=O)C1C=C1C([NH])=O             COC(=O)C1C=C1C([NH-])=O             75.7